## Deprotonation enthalpies of C=CC(CC(=O)O)OC(C)=N (computed, gas phase, 298.15 K, ±2 kJ/mol)

ion formed: atom; deprotonation enthalpy (kJ/mol)
- C=CC(CC(=O)[O-])OC(C)=N: O; 1412
- C=CC([CH-]C(=O)O)OC(C)=N: C; 1475